Reaction enthalpies from bond strengths (computed, gas phase, 298.15 K, bond dissociation enthalpies in kJ/mol, from a machine-learned potential, ±3 kJ/mol)

CC(C)c1cccc2ccc(C(N)=O)cc12 + OO (hydrogen peroxide) -> CC(C)c1cccc2ccc(C(=O)O)cc12 + NO (hydroxylamine); broken C-N in CC(C)c1cccc2ccc(C(N)=O)cc12 408.1, O-O in OO (hydrogen peroxide) 209.5; formed C-O in CC(C)c1cccc2ccc(C(=O)O)cc12 456.9, N-O in NO (hydroxylamine) 265.9; ΔH 617.6 - 722.8 = -105.2 kJ/mol